## Calculated reaction thermochemistry (isolated molecules, 298.15 K, ±4 kJ/mol)

| reaction | ΔH (kJ/mol) | Gibbs energy of reaction (kJ/mol) | log10 K |
| --- | --- | --- | --- |
| O=C(C[N+](=O)[O-])c1cccc(C(F)(F)F)c1 + hydrogen ([H][H]) ⇌ O=[N+]([O-])CC(O)c1cccc(C(F)(F)F)c1 | -75.8 | -36.1 | 6.3 |
| O=C(C[N+](=O)[O-])c1cccc(S)c1 + water (O) ⇌ O=[N+]([O-])CC(O)(O)c1cccc(S)c1 | -36.0 | 14.5 | -2.5 |
| O=C(Cc1ccccc1)c1cccc(C2CC2)c1 + methylamine (CN) ⇌ CN=C(Cc1ccccc1)c1cccc(C2CC2)c1 + water (O) | 1.9 | 7.6 | -1.3 |
| O=C(Cc1ccccc1)c1cccc(Cl)c1 + chlorine (ClCl) ⇌ O=C(Cc1ccccc1)c1cc(Cl)ccc1Cl + hydrogen chloride (Cl) | -104.8 | -103.3 | 18.1 |